**Calculated proton affinities (isolated molecules, 298.15 K, from a machine-learned potential, ±2 kJ/mol)**

NC1CC(C=O)CO1

ion formed: atom | proton affinity (kJ/mol)
[NH3+]C1CC(C=O)CO1: N | 939.0

NC1CC(Cc2ccccc2)CO1

[NH3+]C1CC(Cc2ccccc2)CO1: N | 921.1

NC1CC(O)CO1

[NH3+]C1CC(O)CO1: N | 938.6

NC1CC(S)CO1

[NH3+]C1CC(S)CO1: N | 894.0

NC1CC([N+](=O)[O-])CO1

[NH3+]C1CC([N+](=O)[O-])CO1: N | 908.4

NC1CCOC1

[NH3+]C1CCOC1: N | 919.1
NC1CC[OH+]C1: O | 854.2

NC1COC(C(F)(F)F)C1

[NH3+]C1COC(C(F)(F)F)C1: N | 903.2
NC1C[OH+]C(C(F)(F)F)C1: O | 805.2

NC1COC(Cc2ccccc2)C1

[NH3+]C1COC(Cc2ccccc2)C1: N | 964.5
NC1C[OH+]C(Cc2ccccc2)C1: O | 878.5

NC1COC(F)C1

[NH3+]C1COC(F)C1: N | 908.5
NC1C[OH+]C(F)C1: O | 802.3

NC1COC(N)C1

NC1COC([NH3+])C1: N | 959.7
NC1CC([NH3+])CO1: N | 950.9

NC1COC(N[N+](=O)[O-])C1

[NH3+]C1COC(N[N+](=O)[O-])C1: N | 914.2
NC1COC([NH2+][N+](=O)[O-])C1: N | 847.8
NC1C[OH+]C(N[N+](=O)[O-])C1: O | 800.7

NC1COC(P(=O)(O)O)C1

[NH3+]C1COC(P(=O)(O)O)C1: N | 956.9
NC1C[OH+]C(P(=O)(O)O)C1: O | 838.3